**Enthalpies of isomers (computed, isolated molecules, 298.15 K, ±0.2 kcal/mol)**

**C11H9ClN2O4**

isomer: relative enthalpy (kcal/mol)
CO[C@@H]1c2cc(C#N)ccc2[C@@H]([N+](=O)[O-])O[C@@H]1Cl: 0.0
CO[C@@H]1c2cc(C#N)ccc2[C@H]([N+](=O)[O-])O[C@H]1Cl: 1.1
CO[C@@H]1c2cc(C#N)ccc2[C@@H]([N+](=O)[O-])O[C@H]1Cl: 1.9
CO[C@@H]1c2cc(C#N)ccc2[C@H]([N+](=O)[O-])O[C@@H]1Cl: 2.9

**C7H10O4**

CC(=O)O/C=C(/C)OC(C)=O: 0.0
CC(=O)O/C=C(\C)OC(C)=O: 0.3